# Enthalpies of homolysis, computed (isolated molecules, 298.15 K, some bonds left out, ±2 kJ/mol)

## CN(Cc1ccco1)C(=O)CC(F)F

bond: radicals formed | enthalpy of homolysis (kJ/mol)
C-N: C[N]C(=O)CC(F)F + [CH2]c1ccco1 | 312
C-H: CN([CH]c1ccco1)C(=O)CC(F)F + hydrogen atom ([H]) | 348
C-C: CN([C]=O)Cc1ccco1 + [CH2]C(F)F | 364
C-N: methyl radical ([CH3]) + O=C(CC(F)F)[N]Cc1ccco1 | 380
C-C: [CH2]C(=O)N(C)Cc1ccco1 + F[CH]F | 384
C-N: C[N]Cc1ccco1 + O=[C]CC(F)F | 393
C-H: [CH2]N(Cc1ccco1)C(=O)CC(F)F + hydrogen atom ([H]) | 394
C-H: CN(Cc1ccco1)C(=O)[CH]C(F)F + hydrogen atom ([H]) | 411
C-H: CN(Cc1ccco1)C(=O)C[C](F)F + hydrogen atom ([H]) | 431
C-C: [CH2]N(C)C(=O)CC(F)F + [c]1ccco1 | 434
C-H: CN(Cc1cc[c]o1)C(=O)CC(F)F + hydrogen atom ([H]) | 501
C-H: CN(Cc1c[c]co1)C(=O)CC(F)F + hydrogen atom ([H]) | 502
C-H: CN(Cc1[c]cco1)C(=O)CC(F)F + hydrogen atom ([H]) | 503
C-F: CN(Cc1ccco1)C(=O)C[CH]F + fluorine atom ([F]) | 508

## COC(NC(=O)c1ccccc1)C(C)(CS(C)(=O)=O)c1nnns1

C-S: [CH2]C(C)(c1nnns1)C(NC(=O)c1ccccc1)OC + C[S](=O)=O | 288
C-C: CO[CH]NC(=O)c1ccccc1 + C[C](CS(C)(=O)=O)c1nnns1 | 294
C-S: COC(NC(=O)c1ccccc1)C(C)(C[S](=O)=O)c1nnns1 + methyl radical ([CH3]) | 294
C-C: COC(NC(=O)c1ccccc1)[C](CS(C)(=O)=O)c1nnns1 + methyl radical ([CH3]) | 323
C-C: COC(NC(=O)c1ccccc1)[C](C)c1nnns1 + [CH2]S(C)(=O)=O | 330
C-O: methoxy radical (C[O]) + CC([CH]NC(=O)c1ccccc1)(CS(C)(=O)=O)c1nnns1 | 346
C-O: methyl radical ([CH3]) + CC(CS(C)(=O)=O)(c1nnns1)C([O])NC(=O)c1ccccc1 | 354
C-N: CO[CH]C(C)(CS(C)(=O)=O)c1nnns1 + [NH]C(=O)c1ccccc1 | 403
C-H: CO[C](NC(=O)c1ccccc1)C(C)(CS(C)(=O)=O)c1nnns1 + hydrogen atom ([H]) | 405
C-H: [CH2]OC(NC(=O)c1ccccc1)C(C)(CS(C)(=O)=O)c1nnns1 + hydrogen atom ([H]) | 406
C-N: COC([NH])C(C)(CS(C)(=O)=O)c1nnns1 + O=[C]c1ccccc1 | 411
C-H: COC(NC(=O)c1ccccc1)C(C)([CH]S(C)(=O)=O)c1nnns1 + hydrogen atom ([H]) | 412
C-C: COC(NC(=O)c1ccccc1)[C](C)CS(C)(=O)=O + [c]1nnns1 | 417
C-C: COC(N[C]=O)C(C)(CS(C)(=O)=O)c1nnns1 + phenyl radical ([c]1ccccc1) | 428
C-H: [CH2]C(CS(C)(=O)=O)(c1nnns1)C(NC(=O)c1ccccc1)OC + hydrogen atom ([H]) | 430
C-H: [CH2]S(=O)(=O)CC(C)(c1nnns1)C(NC(=O)c1ccccc1)OC + hydrogen atom ([H]) | 439
N-H: COC([N]C(=O)c1ccccc1)C(C)(CS(C)(=O)=O)c1nnns1 + hydrogen atom ([H]) | 449
C-H: COC(NC(=O)c1c[c]ccc1)C(C)(CS(C)(=O)=O)c1nnns1 + hydrogen atom ([H]) | 464
C-H: COC(NC(=O)c1cc[c]cc1)C(C)(CS(C)(=O)=O)c1nnns1 + hydrogen atom ([H]) | 465
C-H: COC(NC(=O)c1[c]cccc1)C(C)(CS(C)(=O)=O)c1nnns1 + hydrogen atom ([H]) | 466

## C=C(C)C(CCOC)N=O

C-N: C=C(C)[CH]CCOC + [N]=O | 115
C-C: C=C(C)[CH]N=O + [CH2]COC | 235
C-C: C=[C]C + COCC[CH]N=O | 282
C-H: C=C(C)[C](CCOC)N=O + hydrogen atom ([H]) | 283
C-O: C=C(C)C(CC[O])N=O + methyl radical ([CH3]) | 354
C-O: [CH2]CC(N=O)C(=C)C + methoxy radical (C[O]) | 361
C-H: [CH2]C(=C)C(CCOC)N=O + hydrogen atom ([H]) | 370
C-H: C=C(C)C(C[CH]OC)N=O + hydrogen atom ([H]) | 396
C-H: [CH2]OCCC(N=O)C(=C)C + hydrogen atom ([H]) | 404
C-C: C=[C]C(CCOC)N=O + methyl radical ([CH3]) | 414
C-H: [CH]=C(C)C(CCOC)N=O + hydrogen atom ([H]) | 469

## CN(C)c1ccnc(C2CC2)c1

C-N: methyl radical ([CH3]) + C[N]c1ccnc(C2CC2)c1 | 312
C-H: [CH2]N(C)c1ccnc(C2CC2)c1 + hydrogen atom ([H]) | 387
C-N: C[N]C + [c]1ccnc(C2CC2)c1 | 405
C-H: CN(C)c1ccnc([C]2CC2)c1 + hydrogen atom ([H]) | 427
C-H: CN(C)c1c[c]nc(C2CC2)c1 + hydrogen atom ([H]) | 447
C-H: CN(C)c1ccnc(C2[CH]C2)c1 + hydrogen atom ([H]) | 461
C-C: CN(C)c1c[c]ncc1 + [CH]1CC1 | 463
C-H: CN(C)c1[c]c(C2CC2)ncc1 + hydrogen atom ([H]) | 468
C-H: CN(C)c1[c]cnc(C2CC2)c1 + hydrogen atom ([H]) | 471